# Spring of single atoms of C, H, N and O, C6H5N5O8, calculated

Start (Å):
C 1.67 0.12 -0.05
O 1.45 1.08 0.26
O -0.58 1.58 0.70
O -1.45 0.89 0.94
C -1.77 -0.15 1.10
H -1.28 -1.21 1.36
O -0.27 -1.82 1.69
C 0.72 -1.52 1.89
O 1.60 -0.77 2.12
N 1.75 0.40 2.39
O 1.04 1.25 2.51
N 0.20 1.80 2.86
C -0.96 1.44 3.02
O -1.64 0.70 3.18
H -1.75 -0.47 3.50
H -0.96 -1.22 3.72
C -0.01 -1.58 3.97
H 1.01 -1.42 4.24
N 1.71 -0.42 4.40
N 1.63 0.48 4.66
H 0.95 1.57 4.94
N -0.13 1.79 5.22
O -1.16 1.37 5.30
C -1.73 0.40 5.67

Relaxed: CH3O, CHNO, CO2 (carbon dioxide), 3 CO, NO and 2 other small pieces
Energy released: 5387 kJ/mol, ±2%

Heated to 2200 K, 1.5 ps at each temperature: CH4NO, CHNO, CO2 (carbon dioxide), 3 CO (carbon monoxide), NO and N2